Geometry (calculated, gas phase, Å, at the energy minimum)

C=Cc1ccnc(CO)c1, C8H9NO:

19
C8H9NO
O -3.66 -0.27 1.09
C 2.07 -0.51 -1.15
H 1.85 -1.38 -1.76
H -2.62 -1.92 0.48
C -0.09 1.44 1.25
N -1.28 0.82 1.15
H 4.06 -0.41 -1.82
C 0.94 -0.03 -0.34
H 3.56 0.89 -0.61
H -0.04 2.27 1.94
H 1.96 1.60 0.67
C -2.73 -0.86 0.23
C 3.29 0.02 -1.19
H -3.18 0.46 1.53
H -0.43 -1.50 -1.11
C -0.29 -0.66 -0.44
H -3.08 -0.81 -0.80
C 1.03 1.06 0.54
C -1.37 -0.20 0.32

Rotational constants (GHz): 3.736, 0.759, 0.633

C=Cc1ccnc(F)c1, C7H6FN:

15
C7H6FN
C -1.37 -0.33 -0.42
H -2.55 0.18 -2.15
H 2.10 -0.23 1.88
C 0.10 -0.82 1.51
C 0.82 0.60 -0.44
C -1.60 0.29 -1.64
C -0.13 -0.18 0.21
H -2.15 -0.91 0.04
H 1.30 -1.28 3.16
H -0.74 -1.38 1.90
C 1.23 -0.77 2.22
N -0.68 1.03 -2.27
C 0.47 1.15 -1.66
F 1.39 1.89 -2.29
H 1.81 0.77 -0.04

Rotational constants (GHz): 3.091, 1.271, 0.901

C=Cc1ccnc(NC(C)=O)c1, C9H10N2O:

22
C9H10N2O
C -0.03 -3.09 -0.07
H -2.53 -2.57 -0.92
H 0.80 4.28 0.03
H 1.56 -4.32 0.52
H -0.67 2.64 -0.23
N -0.04 1.88 -0.03
C -1.96 -1.68 -0.72
H 2.50 3.87 0.36
H 1.86 -2.51 0.69
C 1.22 2.18 0.43
C 1.46 3.66 0.62
C -2.53 -0.43 -0.91
H -0.66 -3.93 -0.34
O 2.06 1.34 0.69
H -3.55 -0.33 -1.25
C 0.05 -0.58 -0.03
H 1.32 3.90 1.67
C -0.64 -1.76 -0.27
H 1.07 -0.56 0.31
N -1.88 0.71 -0.68
C -0.62 0.62 -0.25
C 1.20 -3.32 0.41

Rotational constants (GHz): 1.548, 0.631, 0.450